# Effects of one substituent (computed, gas phase, 298.15 K, ±0.5 kcal/mol)

## Bond dissociation enthalpy

{"substituent": "tert-butyl", "molecule": "CC(=O)Nc1ccc2ccc(C(C)(C)C)nc2c1", "product": "CC(=O)Nc1c[c]c2ccc(C(C)(C)C)nc2c1 + [H]", "bond_dissociation_enthalpy_kcal_per_mol": 112.8}
{"substituent": "aminomethyl", "molecule": "CC(=O)Nc1ccc2ccc(CN)nc2c1", "product": "CC(=O)Nc1c[c]c2ccc(CN)nc2c1 + [H]", "bond_dissociation_enthalpy_kcal_per_mol": 112.8}
{"substituent": "H", "molecule": "CC(=O)Nc1ccc2cccnc2c1", "product": "CC(=O)Nc1c[c]c2cccnc2c1 + [H]", "bond_dissociation_enthalpy_kcal_per_mol": 112.9}
{"substituent": "methylthio", "molecule": "CSc1ccc2ccc(NC(C)=O)cc2n1", "product": "CSc1ccc2[c]cc(NC(C)=O)cc2n1 + [H]", "bond_dissociation_enthalpy_kcal_per_mol": 112.9}
{"substituent": "hydroxymethyl", "molecule": "CC(=O)Nc1ccc2ccc(CO)nc2c1", "product": "CC(=O)Nc1c[c]c2ccc(CO)nc2c1 + [H]", "bond_dissociation_enthalpy_kcal_per_mol": 113.0}
{"substituent": "chloro", "molecule": "CC(=O)Nc1ccc2ccc(Cl)nc2c1", "product": "CC(=O)Nc1c[c]c2ccc(Cl)nc2c1 + [H]", "bond_dissociation_enthalpy_kcal_per_mol": 113.1}
{"substituent": "carbamoyl", "molecule": "CC(=O)Nc1ccc2ccc(C(N)=O)nc2c1", "product": "CC(=O)Nc1c[c]c2ccc(C(N)=O)nc2c1 + [H]", "bond_dissociation_enthalpy_kcal_per_mol": 113.2}
{"substituent": "carboxy", "molecule": "CC(=O)Nc1ccc2ccc(C(=O)O)nc2c1", "product": "CC(=O)Nc1c[c]c2ccc(C(=O)O)nc2c1 + [H]", "bond_dissociation_enthalpy_kcal_per_mol": 113.4}

## Deprotonation enthalpy

{"substituent": "nitro", "molecule": "O=CCOC[N+](=O)[O-]", "product": "O=CCO[CH-][N+](=O)[O-]", "deprotonation_enthalpy_kcal_per_mol": 349.4}
{"substituent": "formyl", "molecule": "O=CCOCC=O", "product": "O=C[CH-]OCC=O", "deprotonation_enthalpy_kcal_per_mol": 350.7}
{"substituent": "acetyl", "molecule": "CC(=O)COCC=O", "product": "CC(=O)[CH-]OCC=O", "deprotonation_enthalpy_kcal_per_mol": 356.2}
{"substituent": "carboxy", "molecule": "O=CCOCC(=O)O", "product": "O=CCO[CH-]C(=O)O", "deprotonation_enthalpy_kcal_per_mol": 359.0}
{"substituent": "methylsulfonyl", "molecule": "CS(=O)(=O)COCC=O", "product": "CS(=O)(=O)[CH-]OCC=O", "deprotonation_enthalpy_kcal_per_mol": 361.6}
{"substituent": "methoxycarbonyl", "molecule": "COC(=O)COCC=O", "product": "COC(=O)[CH-]OCC=O", "deprotonation_enthalpy_kcal_per_mol": 363.6}
{"substituent": "cyano", "molecule": "N#CCOCC=O", "product": "N#C[CH-]OCC=O", "deprotonation_enthalpy_kcal_per_mol": 363.8}
{"substituent": "carbamoyl", "molecule": "NC(=O)COCC=O", "product": "NC(=O)[CH-]OCC=O", "deprotonation_enthalpy_kcal_per_mol": 366.9}

## Proton affinity

{"substituent": "cyano", "molecule": "N#CCC(N)C#N", "product": "N#CCC([NH3+])C#N", "proton_affinity_kcal_per_mol": 193.7}
{"substituent": "fluoromethyl", "molecule": "N#CCC(N)CF", "product": "N#CCC([NH3+])CF", "proton_affinity_kcal_per_mol": 207.9}
{"substituent": "H", "molecule": "N#CCCN", "product": "N#CCC[NH3+]", "proton_affinity_kcal_per_mol": 208.5}
{"substituent": "methyl", "molecule": "CC(N)CC#N", "product": "CC([NH3+])CC#N", "proton_affinity_kcal_per_mol": 211.3}
{"substituent": "2-thienyl", "molecule": "N#CCC(N)c1cccs1", "product": "N#CCC([NH3+])c1cccs1", "proton_affinity_kcal_per_mol": 211.9}
{"substituent": "2-furyl", "molecule": "N#CCC(N)c1ccco1", "product": "N#CCC([NH3+])c1ccco1", "proton_affinity_kcal_per_mol": 213.4}
{"substituent": "hydroxymethyl", "molecule": "N#CCC(N)CO", "product": "N#CCC([NH3+])CO", "proton_affinity_kcal_per_mol": 214.1}
{"substituent": "methoxymethyl", "molecule": "COCC(N)CC#N", "product": "COCC([NH3+])CC#N", "proton_affinity_kcal_per_mol": 216.7}